## Geometry (computed, gas phase, Å, at the energy minimum)

### CC(=O)[C@@H]1C[C@@H](NC(=O)[C@@H]2NCNc3ccncc32)OO1, C13H16N4O4

37
CC(=O)[C@@H]1C[C@@H](NC(=O)[C@@H]2NCNc3ccncc32)OO1 C13H16N4O4
N -3.22 -3.68 1.33
C -1.15 -2.72 0.52
H 0.89 5.23 1.73
H -0.20 3.54 -1.86
H 1.25 6.80 0.95
C -0.75 -0.18 0.36
H -3.67 -5.58 0.69
O 0.33 2.73 0.99
O 0.64 5.75 -1.27
C 1.47 5.74 0.97
N 0.09 0.71 -0.24
H 2.18 -3.23 -1.26
C 1.16 5.14 -0.37
H -2.58 -1.79 1.82
C -2.94 -4.78 0.63
C -0.86 -3.91 -0.16
C 1.55 3.67 -0.59
H 2.53 3.66 -1.08
H 1.03 0.40 -0.44
C 1.38 -3.13 -0.54
H -1.61 -5.88 -0.64
C -2.34 -2.68 1.26
C -0.19 2.11 -0.20
C -1.79 -4.95 -0.11
C -0.14 -1.59 0.48
H 0.38 -1.56 1.44
H 1.78 -3.32 0.46
O 1.72 2.98 0.63
H 0.92 2.19 -2.06
H 0.60 -5.00 -1.04
O -1.84 0.12 0.78
H -1.26 2.24 -0.13
N 0.88 -1.77 -0.55
N 0.31 -4.05 -0.89
C 0.49 2.88 -1.34
H 0.44 -1.62 -1.46
H 2.52 5.57 1.22

Rotational constants (GHz): 0.927, 0.125, 0.116

### CC(=O)[C@@H]1C[C@@H](NC(=O)c2ccccc2)CO1, C13H15NO3

32
CC(=O)[C@@H]1C[C@@H](NC(=O)c2ccccc2)CO1 C13H15NO3
H 1.18 -0.21 5.06
C 1.19 -2.88 2.27
O -0.85 3.40 -3.53
C 1.18 -1.53 1.94
C 1.18 -0.57 2.95
C -1.21 1.96 -1.66
H 1.16 -2.61 5.65
H 1.22 0.49 2.70
C 1.17 -3.27 3.61
O -1.67 0.63 -1.51
C 0.64 0.45 -1.23
C -1.53 2.52 -3.05
C -0.57 -0.20 -1.90
C 1.17 -0.95 4.28
H -0.76 -1.21 -1.57
H -2.94 2.51 -4.64
H -3.59 1.95 -3.07
H 1.21 -3.61 1.48
H -0.45 -0.19 -2.99
H 0.55 2.48 -0.44
C -2.73 1.94 -3.74
H -1.77 2.58 -0.95
H -2.55 0.90 -3.99
H 0.19 0.56 0.83
C 1.16 -2.31 4.61
H 1.56 0.18 -1.73
O 1.58 -1.96 -0.37
H 1.17 -4.32 3.86
H 0.85 2.41 -2.17
C 1.19 -1.18 0.48
C 0.30 1.94 -1.36
N 0.75 0.07 0.16

Rotational constants (GHz): 1.423, 0.187, 0.181

### CC(=O)[C@@H]1C[C@H](NC(=O)c2ccccc2)CO1, C13H15NO3

32
CC(=O)[C@@H]1C[C@H](NC(=O)c2ccccc2)CO1 C13H15NO3
C 0.46 1.19 -1.16
H -1.78 0.47 0.35
O 1.81 -2.27 0.16
C 2.32 -0.45 1.60
C 2.39 -1.21 -0.62
H 1.92 -1.20 -1.59
H -4.06 1.31 0.06
C 0.27 -1.97 1.92
N 0.81 0.57 -0.01
H 2.87 0.83 -0.09
H 2.32 -2.57 2.14
H 3.38 -0.49 1.85
H -0.03 -3.84 0.97
C -0.96 1.66 -1.27
H 0.15 0.46 0.74
H -2.77 3.77 -3.20
C -1.25 2.57 -2.27
H -4.57 2.97 -1.71
C -3.27 1.67 -0.59
C -1.98 1.20 -0.42
H -0.45 2.90 -2.92
H 0.14 -3.93 2.72
O 1.27 1.37 -2.07
H 1.81 0.17 2.34
H -1.38 -3.31 2.03
C -2.55 3.05 -2.43
O -0.39 -0.98 2.18
C 1.75 -1.86 1.53
C -0.30 -3.35 1.90
H 3.47 -1.39 -0.73
C -3.56 2.60 -1.58
C 2.15 0.06 0.18

Rotational constants (GHz): 0.860, 0.291, 0.237